**Computed reaction enthalpies from bond strengths (gas phase, 298.15 K, bond dissociation enthalpies in kcal/mol, machine-learned potential, ±0.6 kcal/mol)**

COC(=O)c1cncc(SC)c1 + Cl -> CCl + CSc1cncc(C(=O)O)c1: ΔH -2.3 kcal/mol
  broken: C-O in COC(=O)c1cncc(SC)c1 88.8, Cl-H in Cl 103.0
  formed: C-Cl in CCl 83.6, O-H in CSc1cncc(C(=O)O)c1 110.5